# Bond dissociation enthalpies (computed, isolated molecules, 298.15 K, some bonds left out, from a machine-learned potential, ±0.5 kcal/mol)

## NCC(N=O)c1ccc(N)cc1

bond	radicals formed	bond dissociation enthalpy (kcal/mol)
C-N	NC[CH]c1ccc(N)cc1 + [N]=O	28.9
C-C	[CH2]N + Nc1ccc([CH]N=O)cc1	48.2
C-H	NC[C](N=O)c1ccc(N)cc1 + hydrogen atom ([H])	66.0
C-C	NC[CH]N=O + Nc1cc[c]cc1	73.2
N-H	[NH]c1ccc(C(CN)N=O)cc1 + hydrogen atom ([H])	91.2
N-H	[NH]CC(N=O)c1ccc(N)cc1 + hydrogen atom ([H])	100.9
C-N	NCC(N=O)c1cc[c]cc1 + amino radical ([NH2])	104.6
C-H	NCC(N=O)c1[c]cc(N)cc1 + hydrogen atom ([H])	112.7
C-H	NCC(N=O)c1c[c]c(N)cc1 + hydrogen atom ([H])	113.3

## NCCN=O

bond	radicals formed	bond dissociation enthalpy (kcal/mol)
C-N	[CH2]CN + [N]=O	40.5
C-C	[CH2]N + [CH2]N=O	53.2
C-H	NC[CH]N=O + hydrogen atom ([H])	68.8
C-N	amino radical ([NH2]) + [CH2]CN=O	84.6
N-H	[NH]CCN=O + hydrogen atom ([H])	100.7

## Nc1ccc(C(CCC(=O)O)N=O)cc1

bond	radicals formed	bond dissociation enthalpy (kcal/mol)
C-N	Nc1ccc([CH]CCC(=O)O)cc1 + [N]=O	29.3
C-C	Nc1ccc([CH]N=O)cc1 + [CH2]CC(=O)O	55.5
C-H	Nc1ccc([C](CCC(=O)O)N=O)cc1 + hydrogen atom ([H])	65.7
C-C	Nc1cc[c]cc1 + O=N[CH]CCC(=O)O	74.9
N-H	[NH]c1ccc(C(CCC(=O)O)N=O)cc1 + hydrogen atom ([H])	91.4
C-C	[CH2]CC(N=O)c1ccc(N)cc1 + O=[C]O	93.6
C-H	Nc1ccc(C(C[CH]C(=O)O)N=O)cc1 + hydrogen atom ([H])	94.4
C-N	amino radical ([NH2]) + O=NC(CCC(=O)O)c1cc[c]cc1	104.8
C-O	Nc1ccc(C(CC[C]=O)N=O)cc1 + hydroxyl radical ([OH])	109.7
O-H	Nc1ccc(C(CCC([O])=O)N=O)cc1 + hydrogen atom ([H])	110.0
C-H	Nc1c[c]c(C(CCC(=O)O)N=O)cc1 + hydrogen atom ([H])	112.6
C-H	Nc1[c]cc(C(CCC(=O)O)N=O)cc1 + hydrogen atom ([H])	113.3

## Nc1ccc(C(Cc2ccco2)N=O)cc1

bond	radicals formed	bond dissociation enthalpy (kcal/mol)
C-N	Nc1ccc([CH]Cc2ccco2)cc1 + [N]=O	28.8
C-C	Nc1ccc([CH]N=O)cc1 + [CH2]c1ccco1	39.9
C-H	Nc1ccc([C](Cc2ccco2)N=O)cc1 + hydrogen atom ([H])	66.5
C-C	Nc1cc[c]cc1 + O=N[CH]Cc1ccco1	74.1
C-H	Nc1ccc(C([CH]c2ccco2)N=O)cc1 + hydrogen atom ([H])	83.8
N-H	[NH]c1ccc(C(Cc2ccco2)N=O)cc1 + hydrogen atom ([H])	91.1
C-N	amino radical ([NH2]) + O=NC(Cc1ccco1)c1cc[c]cc1	104.6
C-H	Nc1c[c]c(C(Cc2ccco2)N=O)cc1 + hydrogen atom ([H])	112.6
C-H	Nc1[c]cc(C(Cc2ccco2)N=O)cc1 + hydrogen atom ([H])	113.2
C-H	Nc1ccc(C(Cc2cc[c]o2)N=O)cc1 + hydrogen atom ([H])	119.6
C-H	Nc1ccc(C(Cc2c[c]co2)N=O)cc1 + hydrogen atom ([H])	119.7
C-H	Nc1ccc(C(Cc2[c]cco2)N=O)cc1 + hydrogen atom ([H])	120.0

## Nc1ccc(CC(N=O)c2ccco2)cc1

bond	radicals formed	bond dissociation enthalpy (kcal/mol)
C-N	Nc1ccc(C[CH]c2ccco2)cc1 + [N]=O	25.7
C-C	[CH2]c1ccc(N)cc1 + O=N[CH]c1ccco1	45.9
C-H	Nc1ccc(C[C](N=O)c2ccco2)cc1 + hydrogen atom ([H])	66.1
C-C	Nc1ccc(C[CH]N=O)cc1 + [c]1ccco1	80.8
C-H	Nc1ccc([CH]C(N=O)c2ccco2)cc1 + hydrogen atom ([H])	85.7
N-H	[NH]c1ccc(CC(N=O)c2ccco2)cc1 + hydrogen atom ([H])	90.3
C-N	amino radical ([NH2]) + O=NC(Cc1cc[c]cc1)c1ccco1	104.2
C-H	Nc1c[c]c(CC(N=O)c2ccco2)cc1 + hydrogen atom ([H])	112.4
C-H	Nc1[c]cc(CC(N=O)c2ccco2)cc1 + hydrogen atom ([H])	113.1
C-H	Nc1ccc(CC(N=O)c2cc[c]o2)cc1 + hydrogen atom ([H])	119.9
C-H	Nc1ccc(CC(N=O)c2c[c]co2)cc1 + hydrogen atom ([H])	120.1
C-H	Nc1ccc(CC(N=O)c2[c]cco2)cc1 + hydrogen atom ([H])	120.3

## O=CCC(CCO)N=O

bond	radicals formed	bond dissociation enthalpy (kcal/mol)
C-N	O=CC[CH]CCO + [N]=O	39.3
C-C	[CH2]C=O + O=N[CH]CCO	54.0
C-C	O=CC[CH]N=O + [CH2]CO	62.0
C-H	O=CC[C](CCO)N=O + hydrogen atom ([H])	71.3
C-C	[CH2]C(CC=O)N=O + [CH2]O	88.0
C-H	O=[C]CC(CCO)N=O + hydrogen atom ([H])	91.0
C-H	O=C[CH]C(CCO)N=O + hydrogen atom ([H])	91.0
C-H	O=CCC(C[CH]O)N=O + hydrogen atom ([H])	96.2
C-O	[CH2]CC(CC=O)N=O + hydroxyl radical ([OH])	96.6
C-H	O=CCC([CH]CO)N=O + hydrogen atom ([H])	98.1
O-H	[O]CCC(CC=O)N=O + hydrogen atom ([H])	107.3

## O=CCC(N=O)c1cccs1

bond	radicals formed	bond dissociation enthalpy (kcal/mol)
C-N	O=CC[CH]c1cccs1 + [N]=O	24.3
C-C	[CH2]C=O + O=N[CH]c1cccs1	50.2
C-H	O=CC[C](N=O)c1cccs1 + hydrogen atom ([H])	66.0
C-C	O=CC[CH]N=O + [c]1cccs1	77.4
C-H	O=[C]CC(N=O)c1cccs1 + hydrogen atom ([H])	90.2
C-H	O=CCC(N=O)c1[c]ccs1 + hydrogen atom ([H])	115.6
C-H	O=CCC(N=O)c1c[c]cs1 + hydrogen atom ([H])	115.8
C-H	O=CCC(N=O)c1cc[c]s1 + hydrogen atom ([H])	117.9

## O=CCC(N=O)c1ccncc1

bond	radicals formed	bond dissociation enthalpy (kcal/mol)
C-N	O=CC[CH]c1ccncc1 + [N]=O	27.5
C-C	[CH2]C=O + O=N[CH]c1ccncc1	49.6
C-H	O=CC[C](N=O)c1ccncc1 + hydrogen atom ([H])	66.4
C-C	O=CC[CH]N=O + [c]1ccncc1	71.3
C-C	formyl radical ([CH]=O) + [CH2]C(N=O)c1ccncc1	84.1
C-H	O=[C]CC(N=O)c1ccncc1 + hydrogen atom ([H])	90.2
C-H	O=C[CH]C(N=O)c1ccncc1 + hydrogen atom ([H])	92.9
C-H	O=CCC(N=O)c1c[c]ncc1 + hydrogen atom ([H])	107.5
C-H	O=CCC(N=O)c1[c]cncc1 + hydrogen atom ([H])	113.6